Calculated electron affinities of radicals (isolated molecules, 298.15 K, ±2 kJ/mol)

{"radical": "[NH]CCc1cccc(Br)c1", "anion": "[NH-]CCc1cccc(Br)c1", "electron_affinity_kj_per_mol": 109}
{"radical": "C#CC[N]CC(C)(C)C", "anion": "C#CC[N-]CC(C)(C)C", "electron_affinity_kj_per_mol": 114}
{"radical": "CN(CC[NH])C(=O)CBr", "anion": "CN(CC[NH-])C(=O)CBr", "electron_affinity_kj_per_mol": 139}
{"radical": "C=CO[C](C=CC1CCC1)C(=O)OC", "anion": "C=CO[C-](C=CC1CCC1)C(=O)OC", "electron_affinity_kj_per_mol": 172}
{"radical": "[CH2]C(=O)c1ncc(OC)cn1", "anion": "[CH2-]C(=O)c1ncc(OC)cn1", "electron_affinity_kj_per_mol": 183}
{"radical": "CN(CCN)C(=O)[CH]Br", "anion": "CN(CCN)C(=O)[CH-]Br", "electron_affinity_kj_per_mol": 193}
{"radical": "[NH]C(C(=O)OCBr)C(F)(F)F", "anion": "[NH-]C(C(=O)OCBr)C(F)(F)F", "electron_affinity_kj_per_mol": 210}
{"radical": "N[C](C(=O)OCBr)C(F)(F)F", "anion": "N[C-](C(=O)OCBr)C(F)(F)F", "electron_affinity_kj_per_mol": 225}
{"radical": "[O]c1cncc(O)c1", "anion": "[O-]c1cncc(O)c1", "electron_affinity_kj_per_mol": 251}
{"radical": "COc1ccc2nc([S])[nH]c2c1", "anion": "COc1ccc2nc([S-])[nH]c2c1", "electron_affinity_kj_per_mol": 259}
{"radical": "COc1ccc2c(c1)[N]C(S)=N2", "anion": "COc1ccc2nc(S)[n-]c2c1", "electron_affinity_kj_per_mol": 280}
{"radical": "[C]#CCNCC(C)(C)C", "anion": "[C-]#CCNCC(C)(C)C", "electron_affinity_kj_per_mol": 293}
{"radical": "[C]#CC(C)CCBr", "anion": "[C-]#CC(C)CCBr", "electron_affinity_kj_per_mol": 307}
{"radical": "CP(C)C1(C(F)(F)F)OCCC(SC2=C(F)[N]N=C2)CO1", "anion": "CP(C)C1(C(F)(F)F)OCCC(Sc2cn[n-]c2F)CO1", "electron_affinity_kj_per_mol": 322}
{"radical": "O=[N+]([O-])c1ccc2c(c1)[N]C(F)=N2", "anion": "O=[N+]([O-])c1ccc2nc(F)[n-]c2c1", "electron_affinity_kj_per_mol": 400}